**Tautomeric equilibria (computed, isolated molecules, 298.15 K, ±2 kJ/mol)**

| tautomer A | tautomer B | ΔH (A to B) (kJ/mol) | ΔG (A to B) (kJ/mol) |
| --- | --- | --- | --- |
| OC(=CC(F)(F)F)Oc1ccccc1 | O=C(CC(F)(F)F)Oc1ccccc1 | -85 | -86 |
| CSc1csc(C(=N)O)n1 | CSc1csc(C(N)=O)n1 | -52 | -55 |